# Electron affinities of radicals (computed, gas phase, 298.15 K, machine-learned potential, ±2 kJ/mol)

| radical | anion | electron affinity (kJ/mol) |
| --- | --- | --- |
| [CH2]C(=O)NN1CCN(C=O)CC1 | [CH2-]C(=O)NN1CCN(C=O)CC1 | 190 |
| CC(C)[C]1C(=O)NC1Oc1ccccc1 | CC(C)[C-]1C(=O)NC1Oc1ccccc1 | 199 |
| CC(=O)[C](O)C(F)(F)F | CC(=O)[C-](O)C(F)(F)F | 212 |
| CC(=O)[N]N1CCN(C=O)CC1 | CC(=O)[N-]N1CCN(C=O)CC1 | 219 |
| [CH2]C(=O)C(O)C(F)(F)F | [CH2-]C(=O)C(O)C(F)(F)F | 264 |
| CC(=O)C([O])C(F)(F)F | CC(=O)C([O-])C(F)(F)F | 298 |
| CC(C)C1C(=O)[N]C1Oc1ccccc1 | CC(C)C1C(=O)[N-]C1Oc1ccccc1 | 320 |